Reaction enthalpies from bond strengths (calculated, isolated molecules, 298.15 K, bond dissociation enthalpies in kJ/mol, ±2 kJ/mol)

C=CCC(N)CO + Br -> C=CCBr + NCCO; broken C-C in C=CCC(N)CO 290.9, Br-H in Br 364.7; formed C-Br in C=CCBr 234.9, C-H in NCCO 391.3; ΔH 655.6 - 626.2 = 29.4 kJ/mol

N#Cc1nc(C=O)co1 + ClCl -> O=CCl + N#Cc1nc(Cl)co1; broken C-C in N#Cc1nc(C=O)co1 434.0, Cl-Cl in ClCl 242.0; formed C-Cl in O=CCl 347.1, C-Cl in N#Cc1nc(Cl)co1 417.4; ΔH 676.0 - 764.5 = -88.5 kJ/mol

NC1=CC1C(F)(F)F + ClCl -> FC(F)(F)C1C=C1Cl + NCl; broken C-N in NC1=CC1C(F)(F)F 447.4, Cl-Cl in ClCl 242.0; formed C-Cl in FC(F)(F)C1C=C1Cl 390.2, N-Cl in NCl 256.4; ΔH 689.4 - 646.6 = 42.8 kJ/mol